## Proton affinities, calculated (gas phase, 298.15 K, ±1.9 kJ/mol)

### C#CCC1OCOO1

{"ion_formed": "C#CCC1OOC[OH+]1", "atom": "O", "proton_affinity_kj_per_mol": 773.9}
{"ion_formed": "C#CCC1OCO[OH+]1", "atom": "O", "proton_affinity_kj_per_mol": 758.1}
{"ion_formed": "C#CCC1OC[OH+]O1", "atom": "O", "proton_affinity_kj_per_mol": 757.0}

### C1CC(C2OCOO2)C1

{"ion_formed": "C1CC(C2OOC[OH+]2)C1", "atom": "O", "proton_affinity_kj_per_mol": 773.8}
{"ion_formed": "C1CC(C2OC[OH+]O2)C1", "atom": "O", "proton_affinity_kj_per_mol": 746.1}

### C1OOC(C2CO2)O1

{"ion_formed": "C1OOC(C2C[OH+]2)O1", "atom": "O", "proton_affinity_kj_per_mol": 806.8}
{"ion_formed": "C1OOC(C2CO2)[OH+]1", "atom": "O", "proton_affinity_kj_per_mol": 777.4}
{"ion_formed": "C1O[OH+]C(C2CO2)O1", "atom": "O", "proton_affinity_kj_per_mol": 759.3}

### C=CC1OCOO1

{"ion_formed": "C=CC1OC[OH+]O1", "atom": "O", "proton_affinity_kj_per_mol": 737.8}

### CC#CC1OCOO1

{"ion_formed": "CC#CC1OC[OH+]O1", "atom": "O", "proton_affinity_kj_per_mol": 739.7}

### CC(=O)C1OCOO1

{"ion_formed": "CC(=[OH+])C1OCOO1", "atom": "O", "proton_affinity_kj_per_mol": 809.6}
{"ion_formed": "CC(=O)C1OOC[OH+]1", "atom": "O", "proton_affinity_kj_per_mol": 786.5}

### CC(=O)NC1OCOO1

{"ion_formed": "CC(=[OH+])NC1OCOO1", "atom": "O", "proton_affinity_kj_per_mol": 874.6}

### CC(=O)OC1OCOO1

{"ion_formed": "CC(=[OH+])OC1OCOO1", "atom": "O", "proton_affinity_kj_per_mol": 825.0}
{"ion_formed": "CC(=O)[OH+]C1OCOO1", "atom": "O", "proton_affinity_kj_per_mol": 742.8}